**Computed acidities (gas phase, 298.15 K, ±0.5 kcal/mol)**

N#CCOC(=O)C(N)C1CC1:

ion formed	atom	deprotonation enthalpy (kcal/mol)
N#CCOC(=O)[C-](N)C1CC1	C	356.9
N#C[CH-]OC(=O)C(N)C1CC1	C	361.6
N#CCOC(=O)C([NH-])C1CC1	N	375.6

N#CCOC(=O)C(N)C=O:

ion formed	atom	deprotonation enthalpy (kcal/mol)
N#CCOC(=O)[C-](N)C=O	C	328.0
N#C[CH-]OC(=O)C(N)C=O	C	354.9
N#CCOC(=O)C([NH-])C=O	N	366.5

N#CCOC(=O)C(N)Cl:

ion formed	atom	deprotonation enthalpy (kcal/mol)
N#CCOC(=O)[C-](N)Cl	C	355.0
N#C[CH-]OC(=O)C(N)Cl	C	357.9

N#CCOC(=O)C(N)F:

ion formed	atom	deprotonation enthalpy (kcal/mol)
N#C[CH-]OC(=O)C(N)F	C	358.6
N#CCOC(=O)[C-](N)F	C	362.1